Computed bond dissociation enthalpies (isolated molecules, 298.15 K, ±1.9 kJ/mol)

CCCC(O)COC:

bond,radicals formed,bond dissociation enthalpy (kJ/mol)
C-O,CCCC(O)C[O] + [CH3] (methyl radical),353.6
C-C,CCC[CH]O + [CH2]OC,357.8
C-C,[CH2]CC + COC[CH]O,363.0
C-O,[CH2]C(O)CCC + C[O] (methoxy radical),368.0
C-C,[CH3] (methyl radical) + [CH2]CC(O)COC,374.1
C-C,[CH2]C (ethyl radical) + [CH2]C(O)COC,375.1
C-H,CCC[C](O)COC + [H] (hydrogen atom),395.2
C-H,[CH2]OCC(O)CCC + [H] (hydrogen atom),405.8
C-H,CCCC(O)[CH]OC + [H] (hydrogen atom),405.9
C-O,CCC[CH]COC + [OH] (hydroxyl radical),410.1
C-H,C[CH]CC(O)COC + [H] (hydrogen atom),414.1
C-H,CC[CH]C(O)COC + [H] (hydrogen atom),420.6
C-H,[CH2]CCC(O)COC + [H] (hydrogen atom),424.3
O-H,CCCC([O])COC + [H] (hydrogen atom),450.1

CCCC(O)O:

bond,radicals formed,bond dissociation enthalpy (kJ/mol)
C-C,[CH3] (methyl radical) + [CH2]CC(O)O,372.7
C-C,[CH2]C (ethyl radical) + [CH2]C(O)O,376.7
C-C,[CH2]CC + O[CH]O,381.2
C-H,CCC[C](O)O + [H] (hydrogen atom),401.6
C-H,C[CH]CC(O)O + [H] (hydrogen atom),412.9
C-O,CCC[CH]O + [OH] (hydroxyl radical),419.6
C-H,CC[CH]C(O)O + [H] (hydrogen atom),419.9
C-H,[CH2]CCC(O)O + [H] (hydrogen atom),424.8
O-H,CCCC([O])O + [H] (hydrogen atom),441.7

CCCC(O)OC:

bond,radicals formed,bond dissociation enthalpy (kJ/mol)
C-O,CCCC([O])O + [CH3] (methyl radical),349.1
C-C,[CH2]CC + CO[CH]O,372.9
C-C,[CH3] (methyl radical) + [CH2]CC(O)OC,372.9
C-C,[CH2]C (ethyl radical) + [CH2]C(O)OC,376.6
C-O,CCC[CH]O + C[O] (methoxy radical),381.0
C-H,CCC[C](O)OC + [H] (hydrogen atom),403.7
C-H,[CH2]OC(O)CCC + [H] (hydrogen atom),406.6
C-H,C[CH]CC(O)OC + [H] (hydrogen atom),412.8
C-O,CCC[CH]OC + [OH] (hydroxyl radical),415.6
C-H,CC[CH]C(O)OC + [H] (hydrogen atom),421.2
C-H,[CH2]CCC(O)OC + [H] (hydrogen atom),424.4
O-H,CCCC([O])OC + [H] (hydrogen atom),442.6

COC(=O)C(O)CN:

bond,radicals formed,bond dissociation enthalpy (kJ/mol)
C-C,COC(=O)[CH]O + [CH2]N,294.9
C-H,COC(=O)[C](O)CN + [H] (hydrogen atom),355.1
C-O,[CH3] (methyl radical) + NCC(O)C([O])=O,369.8
C-N,[CH2]C(O)C(=O)OC + [NH2] (amino radical),370.5
C-C,CO[C]=O + NC[CH]O,371.8
C-O,COC(=O)[CH]CN + [OH] (hydroxyl radical),384.3
C-H,COC(=O)C(O)[CH]N + [H] (hydrogen atom),388.3
C-H,[CH2]OC(=O)C(O)CN + [H] (hydrogen atom),418.8
C-O,C[O] (methoxy radical) + NCC(O)[C]=O,426.1
N-H,COC(=O)C(O)C[NH] + [H] (hydrogen atom),426.5
O-H,COC(=O)C([O])CN + [H] (hydrogen atom),457.9

COC(=O)CC(C)O:

bond,radicals formed,bond dissociation enthalpy (kJ/mol)
C-C,[CH2]C(=O)OC + C[CH]O,357.5
C-C,COC(=O)C[CH]O + [CH3] (methyl radical),364.8
C-O,[CH3] (methyl radical) + CC(O)CC([O])=O,374.4
C-H,COC(=O)C[C](C)O + [H] (hydrogen atom),392.1
C-H,COC(=O)[CH]C(C)O + [H] (hydrogen atom),404.0
C-C,CO[C]=O + [CH2]C(C)O,405.3
C-O,C[CH]CC(=O)OC + [OH] (hydroxyl radical),411.0
C-H,[CH2]OC(=O)CC(C)O + [H] (hydrogen atom),417.1
C-O,C[O] (methoxy radical) + CC(O)C[C]=O,424.7
C-H,[CH2]C(O)CC(=O)OC + [H] (hydrogen atom),430.6
O-H,COC(=O)CC(C)[O] + [H] (hydrogen atom),456.5

COC(=O)CCO:

bond,radicals formed,bond dissociation enthalpy (kJ/mol)
C-C,[CH2]C(=O)OC + [CH2]O,357.2
C-O,[CH3] (methyl radical) + [O]C(=O)CCO,374.2
C-H,COC(=O)C[CH]O + [H] (hydrogen atom),396.8
C-C,CO[C]=O + [CH2]CO,402.7
C-H,COC(=O)[CH]CO + [H] (hydrogen atom),402.9
C-O,[CH2]CC(=O)OC + [OH] (hydroxyl radical),403.5
C-H,[CH2]OC(=O)CCO + [H] (hydrogen atom),417.1
C-O,C[O] (methoxy radical) + O=[C]CCO,424.6
O-H,COC(=O)CC[O] + [H] (hydrogen atom),451.1

COC(O)CC(C)C:

bond,radicals formed,bond dissociation enthalpy (kJ/mol)
C-O,[CH3] (methyl radical) + CC(C)CC([O])O,348.0
C-C,C[CH]CC(O)OC + [CH3] (methyl radical),368.4
C-C,[CH2]C(O)OC + C[CH]C (isopropyl radical),371.7
C-C,CO[CH]O + [CH2]C(C)C,372.9
C-O,C[O] (methoxy radical) + CC(C)C[CH]O,379.5
C-H,COC(O)C[C](C)C + [H] (hydrogen atom),404.3
C-H,CO[C](O)CC(C)C + [H] (hydrogen atom),407.5
C-H,[CH2]OC(O)CC(C)C + [H] (hydrogen atom),411.1
C-O,CO[CH]CC(C)C + [OH] (hydroxyl radical),413.9
C-H,COC(O)[CH]C(C)C + [H] (hydrogen atom),420.4
C-H,[CH2]C(C)CC(O)OC + [H] (hydrogen atom),426.7
O-H,COC([O])CC(C)C + [H] (hydrogen atom),441.0

COC(O)CC1CC1:

bond,radicals formed,bond dissociation enthalpy (kJ/mol)
C-O,[CH3] (methyl radical) + [O]C(O)CC1CC1,349.5
C-C,CO[CH]O + [CH2]C1CC1,364.0
C-O,C[O] (methoxy radical) + O[CH]CC1CC1,379.1
C-H,[CH2]OC(O)CC1CC1 + [H] (hydrogen atom),405.5
C-H,CO[C](O)CC1CC1 + [H] (hydrogen atom),408.3
C-H,COC(O)[CH]C1CC1 + [H] (hydrogen atom),411.4
C-O,CO[CH]CC1CC1 + [OH] (hydroxyl radical),418.7
C-C,[CH2]C(O)OC + [CH]1CC1,419.5
O-H,COC([O])CC1CC1 + [H] (hydrogen atom),443.4
C-H,COC(O)C[C]1CC1 + [H] (hydrogen atom),446.2
C-H,COC(O)CC1[CH]C1 + [H] (hydrogen atom),455.8